## Reaction thermochemistry (computed, gas phase, 298.15 K, machine-learned potential, ±3 kJ/mol)

reaction                                                                                         type                                             ΔH (kJ/mol)
3-hydroxypyridine, Oc1cccnc1 + nitric acid, O[N+](=O)[O-] ⇌ O=[N+]([O-])c1ccc(O)cn1 + water, O   nitration of the aromatic ring with nitric acid  -121.6
3-hydroxypyridine, Oc1cccnc1 + chlorine, ClCl ⇌ Oc1cncc(Cl)c1 + hydrogen chloride, Cl            chlorination of the aromatic ring                -118.6
3-hydroxypyridine, Oc1cccnc1 + chlorine, ClCl ⇌ Oc1ccc(Cl)nc1 + hydrogen chloride, Cl            chlorination of the aromatic ring                -125.8
3-hydroxypyridine, Oc1cccnc1 + nitric acid, O[N+](=O)[O-] ⇌ O=[N+]([O-])c1ccncc1O + water, O     nitration of the aromatic ring with nitric acid  -129.4
Oc1cccnc1-c1ccccc1 + nitric acid, O[N+](=O)[O-] ⇌ O=[N+]([O-])c1ccc(-c2ncccc2O)cc1 + water, O    nitration of the aromatic ring with nitric acid  -125.3
Oc1cccnc1-c1ccccc1 + chlorine, ClCl ⇌ Oc1c(Cl)ccnc1-c1ccccc1 + hydrogen chloride, Cl             chlorination of the aromatic ring                -119.0
Oc1cccnc1-c1ccccc1 + nitric acid, O[N+](=O)[O-] ⇌ O=[N+]([O-])c1ccc(O)c(-c2ccccc2)n1 + water, O  nitration of the aromatic ring with nitric acid  -124.5
Oc1cccnc1-c1ccccc1 + chlorine, ClCl ⇌ Oc1cccnc1-c1ccccc1Cl + hydrogen chloride, Cl               chlorination of the aromatic ring                -116.6
Oc1cccnc1Br + chlorine, ClCl ⇌ Oc1c(Cl)ccnc1Br + hydrogen chloride, Cl                           chlorination of the aromatic ring                -112.5
Oc1cccnc1Br + nitric acid, O[N+](=O)[O-] ⇌ O=[N+]([O-])c1ccc(O)c(Br)n1 + water, O                nitration of the aromatic ring with nitric acid  -115.7
Oc1cccnc1Br + hydrogen chloride, Cl ⇌ Oc1cccnc1Cl + hydrogen bromide, Br                         exchange of bromine for chlorine                 3.9
Oc1cccnc1Br + nitric acid, O[N+](=O)[O-] ⇌ O=[N+]([O-])c1cnc(Br)c(O)c1 + water, O                nitration of the aromatic ring with nitric acid  -112.0
Oc1cccnc1Br + chlorine, ClCl ⇌ Oc1ccc(Cl)nc1Br + hydrogen chloride, Cl                           chlorination of the aromatic ring                -122.0
Oc1cccnc1Cl + chlorine, ClCl ⇌ Oc1cc(Cl)cnc1Cl + hydrogen chloride, Cl                           chlorination of the aromatic ring                -115.8
Oc1cccnc1Cl + chlorine, ClCl ⇌ Oc1c(Cl)ccnc1Cl + hydrogen chloride, Cl                           chlorination of the aromatic ring                -112.5
Oc1cccnc1Cl + nitric acid, O[N+](=O)[O-] ⇌ O=[N+]([O-])c1ccc(O)c(Cl)n1 + water, O                nitration of the aromatic ring with nitric acid  -115.6
Oc1cccnc1Cl + nitric acid, O[N+](=O)[O-] ⇌ O=[N+]([O-])c1ccnc(Cl)c1O + water, O                  nitration of the aromatic ring with nitric acid  -109.3